## Isomers (calculated, isolated molecules, 298.15 K)

### C10H11NO3 (±3 kJ/mol)

isomer	ΔH relative to the lowest isomer listed (kJ/mol)
O=C(CCO)/N=C/Oc1ccccc1	0.0
COc1ccc(/C=N/C(=O)CO)cc1	19.7
CC(=O)C/C=N/C(=O)Cc1ccco1	46.5

### C12H15ClO3 (±3 kJ/mol)

isomer	ΔH relative to the lowest isomer listed (kJ/mol)
CC(C)COC(=O)OCc1ccc(Cl)cc1	0.0
CCOC(=O)c1ccc(Cl)c(CO)c1CC	21.8

### C7H9NO2 (±0.8 kJ/mol)

isomer	ΔH relative to the lowest isomer listed (kJ/mol)
C#CCC/C(O)=C/C(N)=O	0.0
C#CCC/C(O)=C\C(N)=O	37.5

### C5H7NO2Si (±1.7 kJ/mol)

isomer	ΔH relative to the lowest isomer listed (kJ/mol)
O=C(O)c1ccc([SiH3])[nH]1	0.0
N#C[C@@H]1C(=O)OC[C@H]1[SiH3]	89.1
N#CCC(=O)C(=O)C[SiH3]	120.4
N#CCOC(=O)/C=C\[SiH3]	145.7
N#CCC(=O)CC(=O)[SiH3]	149.7
[SiH3]c1cc([C@@H]2CO2)no1	325.8